**Enthalpies of homolysis, computed (gas phase, 298.15 K, machine-learned potential, ±1.9 kJ/mol)**

[C-]#[N+]CO:

bond: radicals formed, enthalpy of homolysis (kJ/mol)
C-O: [C-]#[N+][CH2] + hydroxyl radical ([OH]), 370.8
C-H: [C-]#[N+][CH]O + hydrogen atom ([H]), 377.7
O-H: [C-]#[N+]C[O] + hydrogen atom ([H]), 446.2

CSC=CCCl:

C-Cl: [CH2]C=CSC + chlorine atom ([Cl]), 277.5
C-S: methyl radical ([CH3]) + [S]C=CCCl, 283.2
C-H: CSC=C[CH]Cl + hydrogen atom ([H]), 338.9
C-S: C[S] + [CH]=CCCl, 358.5
C-H: [CH2]SC=CCCl + hydrogen atom ([H]), 395.0
C-C: [CH]=CSC + [CH2]Cl, 417.0
C-H: CS[C]=CCCl + hydrogen atom ([H]), 432.3
C-H: CSC=[C]CCl + hydrogen atom ([H]), 459.6

CC(C)(C)C1CCC(C(C)(C)C)C1:

C-C: tert-butyl radical (C[C](C)C) + CC(C)(C)C1C[CH]CC1, 343.7
C-C: methyl radical ([CH3]) + C[C](C)C1CCC(C(C)(C)C)C1, 362.9
C-H: CC(C)(C)[C]1CCC(C(C)(C)C)C1 + hydrogen atom ([H]), 394.7
C-H: CC(C)(C)C1[CH]C(C(C)(C)C)CC1 + hydrogen atom ([H]), 399.4
C-H: CC(C)(C)C1[CH]CC(C(C)(C)C)C1 + hydrogen atom ([H]), 401.2
C-H: [CH2]C(C)(C)C1CCC(C(C)(C)C)C1 + hydrogen atom ([H]), 425.0

CC1CSC(B(O)O)S1:

C-H: CC1CS[C](B(O)O)S1 + hydrogen atom ([H]), 327.9
C-C: methyl radical ([CH3]) + OB(O)C1S[CH]CS1, 342.2
C-H: C[C]1CSC(B(O)O)S1 + hydrogen atom ([H]), 380.9
C-B: CC1CS[CH]S1 + O[B]O, 383.9
C-H: CC1[CH]SC(B(O)O)S1 + hydrogen atom ([H]), 385.7
C-H: [CH2]C1CSC(B(O)O)S1 + hydrogen atom ([H]), 421.4
O-H: CC1CSC(B([O])O)S1 + hydrogen atom ([H]), 476.9
B-O: CC1CSC([B]O)S1 + hydroxyl radical ([OH]), 625.6

C#Cn1nncc1Cl:

C-Cl: C#Cn1[c]cnn1 + chlorine atom ([Cl]), 422.5
C-N: [C]#C + ClC1=CN=N[N]1, 472.7
C-H: C#Cn1nn[c]c1Cl + hydrogen atom ([H]), 506.4
C-H: [C]#Cn1nncc1Cl + hydrogen atom ([H]), 544.7

C=CC(O)C(F)F:

C-C: C=C[CH]O + F[CH]F, 318.2
C-O: C=C[CH]C(F)F + hydroxyl radical ([OH]), 344.7
C-H: C=C[C](O)C(F)F + hydrogen atom ([H]), 346.8
C-C: vinyl radical ([CH]=C) + O[CH]C(F)F, 411.7
C-H: C=CC(O)[C](F)F + hydrogen atom ([H]), 432.7
O-H: C=CC([O])C(F)F + hydrogen atom ([H]), 457.8
C-H: C=[C]C(O)C(F)F + hydrogen atom ([H]), 464.4
C-H: [CH]=CC(O)C(F)F + hydrogen atom ([H]), 469.4
C-F: C=CC(O)[CH]F + fluorine atom ([F]), 512.5

NC(=O)c1coc(C(F)(F)F)n1:

C-N: amino radical ([NH2]) + O=[C]c1coc(C(F)(F)F)n1, 436.9
C-C: N[C]=O + FC(F)(F)c1n[c]co1, 461.4
C-C: NC(=O)c1co[c]n1 + F[C](F)F, 463.1
N-H: [NH]C(=O)c1coc(C(F)(F)F)n1 + hydrogen atom ([H]), 487.2
C-F: NC(=O)c1coc([C](F)F)n1 + fluorine atom ([F]), 493.2
C-H: NC(=O)c1[c]oc(C(F)(F)F)n1 + hydrogen atom ([H]), 517.6